Calculated geometry (gas phase, Å, at the energy minimum)

16
C6H7NOS
H 1.103 -1.771 1.661
H 1.460 -2.229 0.014
S -0.497 4.114 -1.270
H -1.100 -0.796 0.911
H -1.397 1.303 -0.679
H -0.741 -1.252 -0.735
C 0.235 2.658 -0.691
C -0.344 1.466 -0.486
C 0.464 0.337 0.015
C -0.080 -3.320 0.910
C 0.646 -2.066 0.718
C -0.278 -0.967 0.212
N -0.680 -4.297 1.053
H 1.294 2.761 -0.480
H -1.736 3.629 -1.412
O 1.652 0.430 0.258
SMILES: N#CCCC(=O)/C=C/S

25
C10H14O
C -0.915 -0.014 1.517
H 1.823 2.149 0.977
H -2.623 0.455 -3.303
H -0.171 1.041 3.161
C 0.072 0.460 2.278
C -1.755 -0.186 -3.454
C -1.419 -0.928 -2.185
H -2.354 0.220 -0.687
H 2.136 2.212 2.716
H -0.783 0.831 -1.146
H -1.944 0.188 1.795
H 3.308 1.451 1.635
H -1.226 -1.771 0.357
C 1.735 -0.612 0.782
C 1.528 0.256 1.986
C 2.244 1.601 1.820
O -1.242 -2.126 -2.173
H -1.941 -0.890 -4.258
H 2.762 -0.850 0.529
H 0.985 -1.712 -0.834
H -0.919 0.462 -3.720
C -1.331 -0.089 -0.928
C -0.703 -0.814 0.267
C 0.751 -1.090 0.020
H 1.983 -0.244 2.850
SMILES: CC(=O)C[C@@H]1C=C[C@H](C)C=C1

25
C10H14O
C 0.158 0.345 -1.582
H 1.744 0.797 -0.236
O 1.717 1.818 2.105
H 0.964 -0.686 1.629
H 0.283 1.178 -2.264
H 0.351 3.446 3.470
H -0.023 2.583 -0.182
C 0.683 0.532 -0.190
H -1.072 2.460 3.065
C -0.101 -3.222 -1.851
H -1.751 -2.139 -1.054
H -0.683 3.854 2.072
H -0.563 -3.371 -2.827
H 0.974 -3.114 -1.993
C 0.598 2.154 1.784
H -0.151 -2.671 0.869
C -0.031 1.710 0.480
H -0.279 -4.114 -1.250
C 0.539 -0.714 0.633
C -0.080 -1.815 0.207
H -1.084 1.469 0.649
H -0.817 -0.808 -3.027
C -0.458 -0.759 -2.005
C -0.247 3.045 2.658
C -0.671 -1.979 -1.161
SMILES: CC(=O)C[C@@H]1C=C[C@@H](C)C=C1

35
C10H19NO4S
H -2.061 2.284 -3.381
O 2.569 -0.021 0.586
N -2.356 -0.997 -0.710
C -1.055 -0.409 -0.526
C 0.384 0.712 1.304
C 1.492 -0.343 1.300
C 0.481 1.414 -1.369
H -2.532 -1.732 -0.040
H -2.447 -1.384 -1.640
O 1.402 -1.360 1.946
H -0.305 -2.665 0.710
H 4.393 -0.617 -0.022
C -0.087 -2.624 -0.358
H -1.751 0.754 1.136
O 0.039 -1.298 -0.835
H -0.881 0.256 -2.519
H 1.229 1.715 3.036
H -2.975 1.248 -1.576
H -1.991 2.325 -0.582
O -1.865 2.715 -2.548
C -0.877 0.737 -1.532
H 0.877 -3.098 -0.522
H 3.226 -1.951 0.203
C -0.946 0.049 0.930
H 0.559 2.242 -2.071
H 0.102 0.404 3.419
C 3.601 -1.012 0.603
H 1.291 0.712 -1.550
C -2.014 1.755 -1.508
H -0.509 1.962 2.820
S 0.696 2.159 0.261
C 0.296 1.234 2.742
H -0.848 -3.177 -0.912
H -1.090 -0.814 1.586
H 3.954 -1.173 1.619
SMILES: COC(=O)[C@]1(C)C[C@](N)(OC)[C@@H](CO)CS1

35
C10H19NO4S
C -1.694 0.760 -0.511
H 1.321 1.250 3.920
C -2.146 0.607 1.963
H 0.731 -1.873 0.919
O -2.689 -0.700 1.782
H 1.793 1.040 -3.306
O 0.662 0.126 2.391
H 2.124 1.613 2.387
C 0.852 -1.025 -1.813
H 2.170 -0.041 0.256
O 1.781 -1.771 -1.610
H -0.261 -3.369 -1.869
H -1.683 0.692 2.948
H 2.959 0.542 -2.070
H -2.602 1.358 -0.598
C 2.031 1.083 -2.244
H -3.318 -0.862 2.485
C -0.316 -2.776 -2.778
H -2.940 1.355 1.880
H -0.857 -1.650 1.323
H -1.936 -0.275 -0.735
C -1.107 0.894 0.890
H 0.471 2.189 2.686
H 2.158 2.125 -1.958
C 1.168 1.363 2.850
H 0.506 -3.047 -3.435
H 1.499 1.596 0.280
C 1.269 0.551 0.076
H -1.270 -2.917 -3.274
N -0.096 -1.317 0.746
O -0.258 -1.384 -2.452
S -0.582 1.412 -1.773
H -0.827 1.943 1.024
C 0.180 0.059 1.034
C 0.911 0.450 -1.411
SMILES: COC(=O)[C@]1(C)C[C@@](N)(OC)[C@H](CO)CS1

35
C10H19NO4S
O -2.390 -1.868 -0.338
H 1.149 -3.044 -0.412
H 0.114 -3.260 -1.835
H -0.915 2.621 -0.484
H 1.467 1.620 -2.049
H -1.227 1.617 1.567
C 0.684 2.355 -1.843
O 1.238 3.561 -1.354
H 1.707 -0.147 -0.748
H 2.667 0.592 1.618
H 2.566 2.241 2.253
O -0.783 -2.255 1.176
C 0.740 -2.552 -1.293
N -0.845 0.747 1.222
S -0.672 -0.560 -2.405
C 0.209 0.989 0.277
C -0.071 -1.320 -0.878
H -2.522 -1.944 2.261
H -2.219 0.617 -1.028
O 1.240 1.865 0.788
H 1.194 -0.853 0.782
C 0.840 -0.348 -0.119
C -1.236 -1.809 -0.016
H -0.546 0.177 2.001
H 1.566 3.352 -0.474
C 1.984 1.397 1.894
C -1.815 -2.741 2.041
H 0.217 2.600 -2.796
H -1.311 -3.071 2.943
C -0.379 1.766 -0.912
C -1.397 0.921 -1.671
H -2.346 -3.566 1.574
H 1.559 -2.246 -1.943
H -1.804 1.492 -2.505
H 1.336 1.056 2.705
SMILES: COC(=O)[C@]1(C)C[C@@](N)(OC)[C@@H](CO)CS1